Conformers, computed (isolated molecules, atoms numbered as in the SMILES, hydrogens last, machine-learned potential, ±0.4 kJ/mol):

**O=C[C@@H]1SC[C@@H]1Sc1cnn[nH]1**

conformer: shape, relative energy (kJ/mol)
1: O1-C2-C3-S4 -155°; C5-C6-S7-C8 175°; C6-S7-C8-C9 -108°; hydrogen bond N12-H···O1 2.02 Å, 0.00
2: O1-C2-C3-S4 -155°; C5-C6-S7-C8 -48°; C6-S7-C8-C9 88°, 7.20
3: O1-C2-C3-S4 109°; C5-C6-S7-C8 -161°; C6-S7-C8-C9 -87°; hydrogen bond N12-H···O1 2.25 Å, 15.61

**O=C[C@@H]1SC[C@H]1Sc1cnn[nH]1**

1: O1-C2-C3-S4 124°; C5-C6-S7-C8 -134°; C6-S7-C8-C9 131°; hydrogen bond N12-H···O1 2.01 Å, 0.00
2: O1-C2-C3-S4 -161°; C5-C6-S7-C8 80°; C6-S7-C8-C9 -104°; hydrogen bond N12-H···O1 2.26 Å, 3.00
3: O1-C2-C3-S4 121°; C5-C6-S7-C8 178°; C6-S7-C8-C9 -165°; hydrogen bond N12-H···O1 2.00 Å, 7.10
4: O1-C2-C3-S4 118°; C5-C6-S7-C8 173°; C6-S7-C8-C9 -157°; hydrogen bond N12-H···O1 2.05 Å, 7.13

**O=C[C@@H]1SCCCC[C@@H]1OC(F)(F)F**

1: O1-C2-C3-S4 102°; C8-C9-O10-C11 123°; C9-O10-C11-F12 59°, 0.00
2: O1-C2-C3-S4 -4°; C8-C9-O10-C11 108°; C9-O10-C11-F12 -179°, 12.51
3: O1-C2-C3-S4 -84°; C8-C9-O10-C11 124°; C9-O10-C11-F12 178°, 15.68
4: O1-C2-C3-S4 161°; C8-C9-O10-C11 143°; C9-O10-C11-F12 180°, 18.07
5: O1-C2-C3-S4 -5°; C8-C9-O10-C11 68°; C9-O10-C11-F12 156°, 18.93

**O=C[C@@H]1SCO[C@@H]1Oc1ccncn1**

1: O1-C2-C3-S4 -131°; O6-C7-O8-C9 79°; C7-O8-C9-C10 -172°, 0.00
2: O1-C2-C3-S4 -112°; O6-C7-O8-C9 153°; C7-O8-C9-C10 -173°, 1.91
3: O1-C2-C3-S4 -114°; O6-C7-O8-C9 81°; C7-O8-C9-C10 -176°, 7.36
4: O1-C2-C3-S4 -14°; O6-C7-O8-C9 80°; C7-O8-C9-C10 -173°, 9.34
5: O1-C2-C3-S4 -121°; O6-C7-O8-C9 163°; C7-O8-C9-C10 -177°, 9.38

**O=C[C@@H]1SCO[C@H]1Oc1ccncn1**

1: O1-C2-C3-S4 -116°; O6-C7-O8-C9 -80°; C7-O8-C9-C10 173°, 0.00
2: O1-C2-C3-S4 126°; O6-C7-O8-C9 -163°; C7-O8-C9-C10 176°, 0.88
3: O1-C2-C3-S4 135°; O6-C7-O8-C9 -78°; C7-O8-C9-C10 173°, 1.66
4: O1-C2-C3-S4 101°; O6-C7-O8-C9 -161°; C7-O8-C9-C10 175°, 3.12

**O=C[C@@H]1c2ccccc2N[C@@H]1C(=O)O[C@@H]1C[C@@H]2CCC[C@H]2CN1**

1: O1-C2-C3-C4 0°; N10-C11-C12-O13 9°; C11-C12-O14-C15 177°; C12-O14-C15-C16 -165°; O14 on C15 equatorial; C18 on C17 equatorial; C20 on C21 equatorial, 0.00
2: O1-C2-C3-C4 -116°; N10-C11-C12-O13 -2°; C11-C12-O14-C15 179°; C12-O14-C15-C16 -82°; O14 on C15 equatorial; C18 on C17 equatorial; C20 on C21 equatorial, 3.35
3: O1-C2-C3-C4 -113°; N10-C11-C12-O13 150°; C11-C12-O14-C15 -175°; C12-O14-C15-C16 -174°; O14 on C15 equatorial; C18 on C17 equatorial; C20 on C21 equatorial; hydrogen bond N23-H···O13 2.22 Å, 4.45
4: O1-C2-C3-C4 108°; N10-C11-C12-O13 4°; C11-C12-O14-C15 178°; C12-O14-C15-C16 -116°; O14 on C15 equatorial; C18 on C17 equatorial; C20 on C21 equatorial, 6.02
5: O1-C2-C3-C4 -2°; N10-C11-C12-O13 13°; C11-C12-O14-C15 175°; C12-O14-C15-C16 -77°; O14 on C15 equatorial; C18 on C17 equatorial; C20 on C21 equatorial, 6.35